**Conformers, calculated (gas phase, atoms numbered as in the SMILES, hydrogens last, machine-learned potential, ±0.004 eV)**

FC(F)(F)C[C@H]1C[C@@H]2OCC[C@@H]2N1CNCCOc1cncs1:

conformer: shape | energy above the lowest (eV)
- 1: F1-C2-C5-C6 54°; C2-C5-C6-C7 65°; C12-N13-C14-N15 62°; N13-C14-N15-C16 -179°; C14-N15-C16-C17 172° | 0.000
- 2: F1-C2-C5-C6 -65°; C2-C5-C6-C7 65°; C12-N13-C14-N15 56°; N13-C14-N15-C16 70°; C14-N15-C16-C17 -156° | 0.057
- 3: F1-C2-C5-C6 180°; C2-C5-C6-C7 137°; C12-N13-C14-N15 -78°; N13-C14-N15-C16 167°; C14-N15-C16-C17 -83° | 0.065
- 4: F1-C2-C5-C6 -64°; C2-C5-C6-C7 69°; C12-N13-C14-N15 150°; N13-C14-N15-C16 -173°; C14-N15-C16-C17 -176° | 0.094
- 5: F1-C2-C5-C6 -49°; C2-C5-C6-C7 177°; C12-N13-C14-N15 -75°; N13-C14-N15-C16 178°; C14-N15-C16-C17 58° | 0.126

C#C[C@](N)(O)CCC=C:

- 1: C2-C3-N4-H11 -59°; C2-C3-O5-H13 -64°; C2-C3-C6-C7 55°; C3-C6-C7-C8 66°; C6-C7-C8-C9 -120° | 0.000
- 2: C2-C3-N4-H11 163°; C2-C3-O5-H13 71°; C2-C3-C6-C7 62°; C3-C6-C7-C8 -176°; C6-C7-C8-C9 -117° | 0.040
- 3: C2-C3-N4-H11 43°; C2-C3-O5-H13 72°; C2-C3-C6-C7 61°; C3-C6-C7-C8 178°; C6-C7-C8-C9 117° | 0.040
- 4: C2-C3-N4-H11 -52°; C2-C3-O5-H13 48°; C2-C3-C6-C7 -60°; C3-C6-C7-C8 180°; C6-C7-C8-C9 -1° | 0.040
- 5: C2-C3-N4-H11 61°; C2-C3-O5-H13 -180°; C2-C3-C6-C7 -177°; C3-C6-C7-C8 -66°; C6-C7-C8-C9 123° | 0.057

O=[N+]([O-])[C@H]1CCCC[C@H]1F:

- 1: O1-N2-C4-C5 -5°; N2 on C4 equatorial; F10 on C9 axial | 0.000
- 2: O1-N2-C4-C5 175° | 0.255
- 3: O1-N2-C4-C5 -49° | 0.322

C=CCNC(=S)NCCO:

- 1: C1-C2-C3-N4 1°; C2-C3-N4-C5 -76°; C3-N4-C5-S6 -175°; N4-C5-N7-C8 171°; C5-N7-C8-C9 -87° | 0.000
- 2: C1-C2-C3-N4 126°; C2-C3-N4-C5 -78°; C3-N4-C5-S6 -167°; N4-C5-N7-C8 174°; C5-N7-C8-C9 156° | 0.079
- 3: C1-C2-C3-N4 -128°; C2-C3-N4-C5 77°; C3-N4-C5-S6 165°; N4-C5-N7-C8 -176°; C5-N7-C8-C9 82° | 0.081
- 4: C1-C2-C3-N4 -3°; C2-C3-N4-C5 -79°; C3-N4-C5-S6 -172°; N4-C5-N7-C8 175°; C5-N7-C8-C9 87° | 0.083
- 5: C1-C2-C3-N4 -118°; C2-C3-N4-C5 -167°; C3-N4-C5-S6 -178°; N4-C5-N7-C8 -173°; C5-N7-C8-C9 86° | 0.113

CC[C@H](CC=O)C1CC1:

- 1: C1-C2-C3-C4 -172°; C2-C3-C4-C5 72°; C3-C4-C5-O6 7°; C2-C3-C7-C8 -90° | 0.000
- 2: C1-C2-C3-C4 62°; C2-C3-C4-C5 155°; C3-C4-C5-O6 -13°; C2-C3-C7-C8 -147° | 0.038

COc1ccc([C@@H]2C=C[C@@H](SC)C=C2)cc1:

- 1: C1-O2-C3-C4 0°; C5-C6-C7-C8 -118°; C9-C10-S11-C12 63° | 0.000
- 2: C1-O2-C3-C4 0°; C5-C6-C7-C8 62°; C9-C10-S11-C12 63° | 0.002
- 3: C1-O2-C3-C4 0°; C5-C6-C7-C8 -118°; C9-C10-S11-C12 -74° | 0.112
- 4: C1-O2-C3-C4 -1°; C5-C6-C7-C8 -126°; C9-C10-S11-C12 -163° | 0.114
- 5: C1-O2-C3-C4 -180°; C5-C6-C7-C8 -117°; C9-C10-S11-C12 -162° | 0.118